Heats of reaction (computed, gas phase, 298.15 K, from a machine-learned potential, ±1 kcal/mol)

reaction: heat of reaction (kcal/mol) | ΔG (kcal/mol)
- C=CC(CCO)OC(=O)CS(C)(=O)=O + 1,3-butadiene (C=CC=C) -> CS(=O)(=O)CC(=O)OC(CCO)C1CC=CCC1: -38.3 | -22.2
- C=CC(CCO)OC(=O)CS(C)(=O)=O -> C=CC(C=C)OC(=O)CS(C)(=O)=O + water (O): 13.9 | 2.2
- C=CC(CCO)OC(=O)CS(C)(=O)=O + chlorine (ClCl) -> C=CC(CCO)OC(=O)CS(=O)(=O)CCl + hydrogen chloride (Cl): -20.8 | -19.6
- C=CC(CCO)OC(=O)CS(C)(=O)=O + water (O) -> CS(=O)(=O)CC(=O)OC(CCO)CCO: -6.0 | 4.8
- C=CC(CCO)OC(=O)Cc1ccc(C#N)cc1 + chlorine (ClCl) -> C=CC(CC(O)Cl)OC(=O)Cc1ccc(C#N)cc1 + hydrogen chloride (Cl): -30.5 | -30.8
- C=CC(CCO)OC(=O)Cc1ccc(C#N)cc1 -> C=CC(C=C)OC(=O)Cc1ccc(C#N)cc1 + water (O): 13.2 | 0.9
- C=CC(CCO)OC(=O)Cc1ccc(C#N)cc1 + chlorine (ClCl) -> C=CC(CCO)OC(=O)Cc1ccc(C#N)cc1Cl + hydrogen chloride (Cl): -25.6 | -25.9
- C=CC(CCO)OC(=O)Cc1ccc(C#N)cc1 + water (O) -> C=CC(CCO)OC(=O)Cc1ccc(C(N)=O)cc1: -16.7 | -5.4
- C=CC(CCO)OC(=O)Cc1ccc(OC)cc1 + nitric acid (O[N+](=O)[O-]) -> C=CC(CCO)OC(=O)Cc1ccc(OC)cc1[N+](=O)[O-] + water (O): -28.6 | -26.3
- C=CC(CCO)OC(=O)Cc1ccc(OC)cc1 + hydrogen bromide (Br) -> COc1ccc(CC(=O)OC(CCO)C(C)Br)cc1: -19.1 | -7.9
- C=CC(CCO)OC(=O)Cc1ccc(OC)cc1 + chlorine (ClCl) -> C=CC(CC(O)Cl)OC(=O)Cc1ccc(OC)cc1 + hydrogen chloride (Cl): -32.7 | -31.6
- C=CC(CCO)OC(=O)Cc1ccc(OC)cc1 + hydrogen chloride (Cl) -> COc1ccc(CC(=O)OC(CCO)C(C)Cl)cc1: -14.7 | -4.4